## Computed conformers (gas phase, atoms numbered as in the SMILES, hydrogens last, from a machine-learned potential, ±0.4 kJ/mol)

### C[C@H](c1cccc(S(C)(=O)=O)c1Br)[C@H]1CCC[C@H]1N

conformer	shape	relative energy (kJ/mol)
1	C1-C2-C3-C4 -63°; C6-C7-S8-C9 -113°; C1-C2-C14-C15 -179°; C17-C18-N19-H38 -178°	0.00
2	C1-C2-C3-C4 -62°; C6-C7-S8-C9 112°; C1-C2-C14-C15 179°; C17-C18-N19-H38 59°	3.52
3	C1-C2-C3-C4 -60°; C6-C7-S8-C9 -112°; C1-C2-C14-C15 180°; C17-C18-N19-H38 178°	3.68
4	C1-C2-C3-C4 -85°; C6-C7-S8-C9 111°; C1-C2-C14-C15 179°; C17-C18-N19-H38 59°	4.18
5	C1-C2-C3-C4 -38°; C6-C7-S8-C9 112°; C1-C2-C14-C15 -51°; C17-C18-N19-H38 54°	9.13

### C[C@H](c1cccc(S(C)(=O)=O)c1Br)[C@H]1CCC[C@@H]1N

conformer	shape	relative energy (kJ/mol)
1	C1-C2-C3-C4 -66°; C6-C7-S8-C9 -112°; C1-C2-C14-C15 -176°; C17-C18-N19-H38 176°	0.00
2	C1-C2-C3-C4 -65°; C6-C7-S8-C9 112°; C1-C2-C14-C15 -175°; C17-C18-N19-H38 59°	0.12
3	C1-C2-C3-C4 -30°; C6-C7-S8-C9 112°; C1-C2-C14-C15 -56°; C17-C18-N19-H38 178°	0.96
4	C1-C2-C3-C4 -27°; C6-C7-S8-C9 -113°; C1-C2-C14-C15 -82°; C17-C18-N19-H38 56°	1.88
5	C1-C2-C3-C4 -62°; C6-C7-S8-C9 -112°; C1-C2-C14-C15 178°; C17-C18-N19-H38 -58°	3.33

### C[C@H](c1cccc(S(C)(=O)=O)c1Br)[C@@H]1CCC[C@H]1N

conformer	shape	relative energy (kJ/mol)
1	C1-C2-C3-C4 -32°; C6-C7-S8-C9 -112°; C1-C2-C14-C15 66°; C17-C18-N19-H38 -61°	0.00
2	C1-C2-C3-C4 -68°; C6-C7-S8-C9 -112°; C1-C2-C14-C15 -68°; C17-C18-N19-H38 -62°	1.03
3	C1-C2-C3-C4 -59°; C6-C7-S8-C9 -112°; C1-C2-C14-C15 -57°; C17-C18-N19-H38 62°	1.03
4	C1-C2-C3-C4 -57°; C6-C7-S8-C9 -112°; C1-C2-C14-C15 -58°; C17-C18-N19-H38 60°	1.60
5	C1-C2-C3-C4 -62°; C6-C7-S8-C9 113°; C1-C2-C14-C15 -55°; C17-C18-N19-H38 67°	2.44

### CS(=O)(=O)[C@H]1CC[C@@H](CF)C1=O

conformer	shape	relative energy (kJ/mol)
1	C1-S2-C5-C6 174°; C7-C8-C9-F10 -66°	0.00
2	C1-S2-C5-C6 176°; C7-C8-C9-F10 -64°	4.04
3	C1-S2-C5-C6 -177°; C7-C8-C9-F10 53°	6.30
4	C1-S2-C5-C6 179°; C7-C8-C9-F10 50°	11.95
5	C1-S2-C5-C6 -80°; C7-C8-C9-F10 55°	14.59

### CC(C)(C)/C=C/C(=O)CS

conformer	shape	relative energy (kJ/mol)
1	C1-C2-C5-C6 2°; C5-C6-C7-O8 -2°; C6-C7-C9-S10 70°; C7-C9-S10-H24 58°	0.00
2	C1-C2-C5-C6 -119°; C5-C6-C7-O8 -177°; C6-C7-C9-S10 -82°; C7-C9-S10-H24 -59°	1.27
3	C1-C2-C5-C6 121°; C5-C6-C7-O8 179°; C6-C7-C9-S10 -177°; C7-C9-S10-H24 -5°	1.58
4	C1-C2-C5-C6 -1°; C5-C6-C7-O8 -174°; C6-C7-C9-S10 80°; C7-C9-S10-H24 -63°	4.18

### CC(C)(C)/C=C\C(=O)CS

conformer	shape	relative energy (kJ/mol)
1	C1-C2-C5-C6 178°; C5-C6-C7-O8 7°; C6-C7-C9-S10 -74°; C7-C9-S10-H24 -59°	0.00
2	C1-C2-C5-C6 -177°; C5-C6-C7-O8 -5°; C6-C7-C9-S10 -179°; C7-C9-S10-H24 -1°	1.12
3	C1-C2-C5-C6 -46°; C5-C6-C7-O8 -28°; C6-C7-C9-S10 -74°; C7-C9-S10-H24 66°	4.35